Calculated isomers (gas phase, 298.15 K)

**C12H14O2S (±1 kJ/mol)**

| isomer | ΔH relative to the lowest isomer listed (kJ/mol) |
| --- | --- |
| COC(=O)C/C=C/c1cccc(SC)c1 | 0 |
| COC(=O)C/C=C\c1cccc(SC)c1 | 3 |

**C10H18BrNO (±2 kJ/mol)**

| isomer | ΔH relative to the lowest isomer listed (kJ/mol) |
| --- | --- |
| CC(=O)N[C@@H]1CCCCCC[C@H]1Br | 0 |
| CC(C)[C@@H]1C[C@@H](Br)C[C@H](N)[C@H]1C=O | 37 |
| C=C[C@@H]1CCCC[C@](Br)(NO)CC1 | 246 |

**C14H20N6OS (±1.3 kJ/mol)**

| isomer | ΔH relative to the lowest isomer listed (kJ/mol) |
| --- | --- |
| CCc1nc[nH]c1OC[C@@H]1CCC[C@@H](/C=N/c2csnn2)N1 | 0 |
| CCc1nc[nH]c1OC[C@@H]1CCC[C@H](/C=N/c2csnn2)N1 | 4 |
| CCc1nc[nH]c1OC[C@@H]1CCC[C@H](/C=N\c2csnn2)N1 | 13 |
| CCc1nc[nH]c1OC[C@@H]1CCC[C@@H](/C=N\c2csnn2)N1 | 24 |

**C8H9NO2 (±0.9 kJ/mol)**

| isomer | ΔH relative to the lowest isomer listed (kJ/mol) |
| --- | --- |
| C=CO[C@@H](/C=C/C=O)CC#N | 0 |
| C=CO[C@@H](/C=C\C=O)CC#N | 4 |

**C11H20BNO3 (±1.1 kJ/mol)**

| isomer | ΔH relative to the lowest isomer listed (kJ/mol) |
| --- | --- |
| CC(=O)[C@@H]1C[C@@H]2C[C@@H]2C[C@@]1(B(O)O)N(C)C | 0 |
| CC(=O)[C@@H]1C[C@@H]2C[C@@H]2C[C@]1(B(O)O)N(C)C | 9 |

**C9H10F6O2S2 (±1.2 kJ/mol)**

| isomer | ΔH relative to the lowest isomer listed (kJ/mol) |
| --- | --- |
| FC(F)(F)O[C@@H]1SCC[C@H]1SC1(OC(F)(F)F)CC1 | 0 |
| FC(F)(F)O[C@@H]1SCC[C@@H]1SC1(OC(F)(F)F)CC1 | 1 |